**Reaction energies (calculated, gas phase, 298.15 K, from a machine-learned potential, ±0.6 kcal/mol)**

| reaction | type | heat of reaction (kcal/mol) |
| --- | --- | --- |
| [N-]=[N+]=NC(=O)CC(=O)O + acetylene (C#C) -> O=C(O)CC(=O)n1ccnn1 | addition of acetylene to the azide | -60.8 |